## Clusters of 16 molecules of water (from a machine-learned potential, ±0.005 eV), computed

hydrogen bonds	shape	relative energy (eV)
28	long	0.00
25	compact	0.35
25	compact	0.40
25	compact	0.44
27	compact	0.45
26	round	0.46
26	round	0.48
25	compact	0.51
26	compact	0.53
25	compact	0.55
25	long	0.55
25	compact	0.58


## Clusters of 2 molecules of hydrogen sulfide (±0.1 kcal/mol)

| hydrogen bonds | shape | relative energy (kcal/mol) |
| --- | --- | --- |
| 1 | long | 0.0 |
| 0 | long | 0.1 |
| 0 | long | 0.2 |
| 0 | long | 0.4 |

Lowest (Å):
S 1.094 -2.051 0.123
S -0.667 1.707 -0.002
H 1.761 -1.902 1.271
H 0.529 -0.842 0.231
H -0.257 1.744 -1.273
H -1.861 1.214 -0.344


## Clusters of 5 molecules of hydrogen sulfide (±0.1 kcal/mol)

hydrogen bonds,shape,relative energy (kcal/mol)
8,compact,0.0
7,compact,0.2
7,compact,0.3
6,compact,0.5
5,compact,0.6
5,compact,0.8
5,compact,0.9
5,compact,1.0
4,compact,1.2
3,compact,1.4
3,compact,1.5
5,compact,1.6

Lowest (Å):
S -0.295 1.074 2.384
S 0.484 -2.865 1.795
S 1.851 0.183 -0.726
S -2.027 -1.102 -0.842
S -1.130 2.787 -1.358
H -0.028 -0.241 2.386
H 0.921 1.376 1.915
H 1.193 -2.307 0.807
H -0.633 -2.846 1.058
H 2.545 0.238 -1.867
H 0.986 1.130 -1.122
H -0.732 -1.037 -1.178
H -1.823 -0.339 0.240
H -1.182 2.432 -0.067
H -1.808 1.694 -1.728


## Clusters of 5 molecules of methanol (from a machine-learned potential, ±0.1 kcal/mol)

hydrogen bonds  shape    relative energy (kcal/mol)
5               compact  0.0
5               compact  0.7
5               compact  0.9
5               round    2.4
5               compact  3.0
5               compact  3.7
5               compact  4.2
5               compact  6.1
4               compact  6.8
4               compact  6.9
4               round    7.1
4               compact  7.2

Lowest (Å):
C (0.94, 2.97, -1.62); O (0.50, 1.63, -1.77); C (-2.03, -0.73, 2.67); O (-1.16, -0.02, 1.80); C (2.12, -1.18, 2.27); O (1.09, -1.42, 1.33); C (-2.88, 0.66, -1.06); O (-1.82, 1.35, -0.42); C (2.24, -1.27, -2.16); O (2.02, -0.47, -1.01); H (0.25, 3.66, -2.10); H (1.91, 3.06, -2.09); H (1.03, 3.24, -0.56); H (-0.36, 1.53, -1.31); H (-1.56, -0.91, 3.63); H (-2.33, -1.69, 2.23); H (-2.92, -0.12, 2.82); H (-0.35, -0.56, 1.65); H (3.02, -1.76, 2.04); H (1.75, -1.48, 3.25); H (2.40, -0.12, 2.31); H (1.42, -1.13, 0.45); H (-2.65, -0.40, -1.18); H (-3.02, 1.10, -2.04); H (-3.81, 0.76, -0.50); H (-1.62, 0.89, 0.42); H (1.30, -1.56, -2.64); H (2.75, -2.18, -1.83); H (2.87, -0.76, -2.89); H (1.52, 0.32, -1.29)


## Clusters of 6 molecules of water (±0.1 kcal/mol)

hydrogen bonds  shape    relative energy (kcal/mol)
9               compact  0.0
8               compact  0.4
8               compact  0.7
7               compact  0.9
7               compact  1.1
9               compact  1.2
7               compact  1.4
7               compact  1.5
7               round    1.7
7               compact  1.9
8               round    2.1
7               compact  2.2

Lowest (Å):
O (0.55, -1.95, 0.47); O (-0.57, -0.66, -1.89); O (-1.70, 1.24, -0.17); O (-0.64, 0.06, 1.96); O (1.96, 0.57, 0.87); O (0.90, 1.81, -1.33); H (0.48, -2.88, 0.70); H (0.01, -1.47, 1.12); H (-0.15, -1.24, -1.24); H (0.07, 0.05, -2.02); H (-1.02, 1.86, -0.48); H (-1.59, 0.51, -0.81); H (-1.17, 0.14, 2.76); H (-1.13, 0.54, 1.25); H (1.22, 0.62, 1.49); H (1.98, -0.36, 0.64); H (1.40, 1.46, -0.57); H (1.48, 2.46, -1.75)


## Clusters of ammonia, the lowest found of each size (from a machine-learned potential, ±0.1 kcal/mol)

| molecules | hydrogen bonds | binding energy per molecule (kcal/mol) |
| --- | --- | --- |
| 2 | 1 | 1.6 |
| 3 | 3 | 3.5 |
| 4 | 4 | 4.0 |
| 5 | 6 | 4.1 |
| 6 | 9 | 4.5 |
| 7 | 11 | 4.8 |
| 8 | 14 | 5.1 |